Computed tautomers (gas phase, 298.15 K, ±0.02 eV)

tautomer A	tautomer B	ΔH (A to B) (eV)	ΔG (A to B) (eV)
Cc1ccc(C(O)C=CC(=O)C2CCC2)cc1	Cc1ccc(C(O)C=CC(O)=C2CCC2)cc1	0.410	0.389
COC(=O)C1CC(C2CC2)CO1	COC(O)=C1CC(C2CC2)CO1	1.069	1.054
CCc1cc(S(C)(=O)=O)cc(CN)n1	CC=C1C=C(S(C)(=O)=O)C=C(CN)N1	0.723	0.715
CC(=O)OCC=Cc1cccc(C(=O)O)c1	C=C(O)OCC=Cc1cccc(C(=O)O)c1	1.137	1.156
N#CC(CC=O)c1ccc(F)cc1	N#CC(C=CO)c1ccc(F)cc1	0.383	0.378
CC(=O)Oc1cccc([N+](=O)[O-])n1	C=C(O)Oc1cccc([N+](=O)[O-])n1	0.888	0.928
C=CC(OC(=O)CCC)C(C)=O	C=CC(OC(O)=CCC)C(=C)O	1.703	1.712
C=CC(OC(=O)CCC)C(C)=O	C=CC(OC(O)=CCC)C(C)=O	1.182	1.188
C=CC(OC(=O)CCC)C(C)=O	C=C(O)C(=CC)OC(O)=CCC	1.460	1.442
C=CC(OC(=O)CCC)C(C)=O	C=CC(OC(=O)CCC)=C(C)O	0.394	0.383
CC(=O)Nc1cccc2cc(CO)[nH]c12	CC(O)=Nc1cccc2cc(CO)[nH]c12	0.464	0.479
CC(=O)Nc1cccc2cc(CO)[nH]c12	C=C(O)Nc1cccc2cc(CO)[nH]c12	1.125	1.147
Nc1cc(C(=O)O)[nH]n1	NC1=CC(=C(O)O)N=N1	1.358	1.371
Nc1cc(C(=O)O)[nH]n1	N=C1CC(C(=O)O)=NN1	0.718	0.699
Nc1cc(C(=O)O)[nH]n1	N=C1CC(C(=O)O)N=N1	1.256	1.243
Nc1cc(C(=O)O)[nH]n1	NC1=CC(C(=O)O)N=N1	1.297	1.292
CC(=O)COC(=O)C(O)C=O	C=C(O)COC(O)C(=O)C=O	1.293	1.302
CC(=O)COC(=O)C(O)C=O	C=C(O)COC(=O)C(O)=CO	0.421	0.471
CC(=O)COC(=O)C(O)C=O	C=C(O)COC(O)=C(O)C=O	0.987	1.026
CC(=O)COC(=O)C(O)C=O	CC(=O)COC(O)=C(O)C=O	0.644	0.651
O=CC1CC(C(=O)O)C1	O=C(O)C1CC(=CO)C1	0.420	0.417
O=CC1CC(C(=O)O)C1	OC=C1CC(=C(O)O)C1	1.607	1.572
O=CC1CC(C(=O)O)C1	O=CC1CC(=C(O)O)C1	1.174	1.148
COC(=O)CNC(=O)C(N)N	COC(=O)CN=C(O)C(N)N	0.700	0.698
COC(=O)CNC(=O)C(N)N	COC(=O)CNC(O)=C(N)N	1.048	1.072
COC(=O)CNC(=O)C(N)N	COC(O)=CNC(O)=C(N)N	2.221	2.218
COC(=O)CNC(=O)C(N)N	COC(=O)CNC(O)C(=N)N	0.499	0.520